**Bond lengths and angles of CS(=O)(=O)CN(C=O)CC#N, computed (isolated molecules, atoms numbered as in the SMILES, hydrogens last)**

bond,length (Å)
C1-S2,1.762
S2=O3,1.437
S2=O4,1.431
S2-C5,1.796
C5-N6,1.436
N6-C7,1.366
C7=O8,1.210
N6-C9,1.448
C9-C10,1.472
C10#N11,1.156
C1-H12,1.085
C1-H13,1.086
C1-H14,1.088
C5-H15,1.087
C5-H16,1.091
C7-H17,1.099
C9-H18,1.089
C9-H19,1.088

angle,value (degrees)
C1-S2-O3,108.4
C1-S2-O4,109.0
C1-S2-C5,104.3
O3-S2-O4,120.5
O3-S2-C5,107.0
O4-S2-C5,106.6
S2-C5-N6,112.7
C5-N6-C7,119.3
C5-N6-C9,119.2
C7-N6-C9,121.4
N6-C7-O8,123.9
N6-C9-C10,111.5
C9-C10-N11,178.2